Calculated reaction enthalpies from bond strengths (isolated molecules, 298.15 K, bond dissociation enthalpies in kJ/mol, from a machine-learned potential, ±2 kJ/mol):

CN(C)C(=O)Cc1cccs1 + O (water) → CN(C)C(=O)CO + c1ccsc1 (thiophene): ΔH 48.1 kJ/mol
  broken: C-C in CN(C)C(=O)Cc1cccs1 437.5, O-H in O (water) 496.4
  formed: C-O in CN(C)C(=O)CO 392.6, C-H in c1ccsc1 (thiophene) 493.2

CN(C)CC(=O)N(C)CBr + N (ammonia) → CN(C)CN + CN(C=O)CBr: ΔH 47.8 kJ/mol
  broken: C-C in CN(C)CC(=O)N(C)CBr 332.9, N-H in N (ammonia) 448.6
  formed: C-N in CN(C)CN 336.0, C-H in CN(C=O)CBr 397.7